Tautomers, calculated (gas phase, 298.15 K, ±2 kJ/mol):

tautomer A,tautomer B,ΔH (A to B) (kJ/mol),ΔG (A to B) (kJ/mol)
CC(=O)NC1COC(CO)C1,CC(O)=NC1COC(CO)C1,64.6,68.5
CC(=O)NC1COC(CO)C1,C=C(O)NC1COC(CO)C1,107.4,115.7
CC(=O)NC1COC(Cc2ccccc2)C1,C=C(O)NC1COC(Cc2ccccc2)C1,112.4,113.4
CC(=O)NC1COC(Cc2ccccc2)C1,CC(O)=NC1COC(Cc2ccccc2)C1,62.7,67.3
CC(=O)NC1COC(Cl)C1,C=C(O)NC1COC(Cl)C1,103.7,108.0
CC(=O)NC1COC(Cl)C1,CC(O)=NC1COC(Cl)C1,62.3,64.2